Reaction energies, computed (gas phase, 298.15 K, ±3 kJ/mol)

reaction: type, reaction enthalpy (kJ/mol), Gibbs energy of reaction (kJ/mol), log10 K
- ON=CCCCl → C=CC=NO + hydrogen chloride (Cl): loss of hydrogen chloride, 47, 5, -0.8
- CC#CC(C)(C)C + hydrogen ([H][H]) → CC=CC(C)(C)C: hydrogenation of the C#C bond to C=C, -160, -121, 21.2
- OCCC1CCCS1 + methane (C) → CC1CCCS1 + ethanol (CCO): exchange of groups with methane, 12, 4, -0.6
- COC1CCC(CN)N1 + chlorine (ClCl) → NCC1CCC(OCCl)N1 + hydrogen chloride (Cl): chlorination of a saturated carbon, -133, -131, 22.9
- NC(=O)c1nnc[nH]1 + nitric acid (O[N+](=O)[O-]) → NC(=O)c1nnc([N+](=O)[O-])[nH]1 + water (O): nitration of the aromatic ring with nitric acid, -86, -81, 14.2
- CNC(=O)CCC(=O)O + methane (C) → propionic acid (CCC(=O)O) + N-methylacetamide (CNC(C)=O): exchange of groups with methane, 16, 1, -0.1
- COc1cscc1CO + chlorine (ClCl) → OCc1cscc1OCCl + hydrogen chloride (Cl): chlorination of a saturated carbon, -120, -120, 21.0
- ON1CCN(Br)CC1 + chlorine (ClCl) → ON1CCN(Br)C(Cl)C1 + hydrogen chloride (Cl): chlorination of a saturated carbon, -121, -118, 20.7
- CC1CCCC(CN)N1 + chlorine (ClCl) → CC1(Cl)CCCC(CN)N1 + hydrogen chloride (Cl): chlorination of a saturated carbon, -153, -150, 26.2
- CC(=O)c1nnsn1 + hydrogen cyanide (C#N) → CC(O)(C#N)c1nnsn1: addition of hydrogen cyanide to the carbonyl group, -44, 4, -0.7
- C=CC1CC1C=CCl + hydrogen bromide (Br) → ClC=CC1CC1CCBr: addition of hydrogen bromide to the C=C bond, -68, -20, 3.6
- CN(CO)[N+](=O)[O-] → CN(C=O)[N+](=O)[O-] + hydrogen ([H][H]): loss of hydrogen from the alcohol, 50, 12, -2.2